**Reaction enthalpies from bond strengths, computed (gas phase, 298.15 K, bond dissociation enthalpies in kJ/mol, machine-learned potential, ±2 kJ/mol)**

OCCC#CCCl + chloromethane, CCl -> methane, C + OCC(Cl)C#CCCl
Broken: H-C in OCCC#CCCl 378.2, C-Cl in chloromethane, CCl 349.7
Formed: H-C in methane, C 438.0, C-Cl in OCC(Cl)C#CCCl 302.0
ΔH = 727.9 - 740.0 = -12.1 kJ/mol

C#CCC(O)(C#N)CO + bromine, BrBr -> C#CCBr + N#CC(O)(Br)CO
Broken: C-C in C#CCC(O)(C#N)CO 288.3, Br-Br in bromine, BrBr 192.5
Formed: C-Br in C#CCBr 236.6, C-Br in N#CC(O)(Br)CO 240.4
ΔH = 480.8 - 477.0 = 3.8 kJ/mol